**Calculated bond dissociation enthalpies of CCc1ncoc1NC (gas phase, 298.15 K, machine-learned potential, ±0.5 kcal/mol)**

| bond | radicals formed | bond dissociation enthalpy (kcal/mol) |
| --- | --- | --- |
| C-H | CCc1n[c]oc1NC + [H] (hydrogen atom) | 116.3 |
| C-C | [CH2]C (ethyl radical) + CNc1[c]nco1 | 110.1 |
| C-N | CCc1[c]ocn1 + C[NH] | 108.1 |
| C-H | [CH2]Cc1ncoc1NC + [H] (hydrogen atom) | 102.0 |
| C-H | [CH2]Nc1ocnc1CC + [H] (hydrogen atom) | 93.4 |
| C-H | C[CH]c1ncoc1NC + [H] (hydrogen atom) | 87.4 |
| C-C | [CH3] (methyl radical) + [CH2]c1ncoc1NC | 77.2 |
| N-H | CCc1ncoc1[N]C + [H] (hydrogen atom) | 76.7 |
| C-N | CCc1ncoc1[NH] + [CH3] (methyl radical) | 59.9 |